# Tautomeric equilibria, computed (isolated molecules, 298.15 K, ±2 kJ/mol)

tautomer A: tautomer B; ΔH (A to B) (kJ/mol); ΔG (A to B) (kJ/mol); B at equilibrium (%)
- [O-][N+](O)=CCc1cccc(CO)c1: O=[N+]([O-])CCc1cccc(CO)c1; -50.1; -49.1; >99
- [O-][N+](O)=CCc1cccc(F)c1: O=[N+]([O-])CCc1cccc(F)c1; -49.0; -47.8; >99
- O=C1C=CCC(CC=[N+]([O-])O)=C1: O=[N+]([O-])CCc1cccc(O)c1; -113.8; -111.4; >99
- [O-][N+](O)=CC=C1C=C(O)C=CC1: O=[N+]([O-])CCc1cccc(O)c1; -140.7; -137.3; >99
- O=C1C=CC=C(CC=[N+]([O-])O)C1: O=[N+]([O-])CCc1cccc(O)c1; -124.0; -119.8; >99
- O=C1C=C(CC=[N+]([O-])O)C=CC1: O=[N+]([O-])CCc1cccc(O)c1; -120.8; -116.7; >99
- [O-][N+](O)=CC=C1C=CCC(=S)C1: O=[N+]([O-])CCc1cccc(S)c1; -151.2; -151.1; >99
- O=[N+]([O-])CCC1=CC(=S)CC=C1: O=[N+]([O-])CCc1cccc(S)c1; -104.2; -104.1; >99
- [O-][N+](O)=CCC1=CC(=S)CC=C1: O=[N+]([O-])CCc1cccc(S)c1; -148.2; -147.3; >99
- [O-][N+](O)=CCC1=CC(=S)C=CC1: O=[N+]([O-])CCc1cccc(S)c1; -133.5; -134.2; >99
- O=[N+]([O-])c1cccc(CC=[N+]([O-])O)c1: O=[N+]([O-])CCc1cccc([N+](=O)[O-])c1; -48.1; -47.2; >99
- O=C1C=CC=C(CCBr)C1: Oc1cccc(CCBr)c1; -72.5; -72.7; >99
- OC1=CC(=CCBr)CC=C1: Oc1cccc(CCBr)c1; -117.8; -117.8; >99
- O=C1C=CCC(=CCBr)C1: Oc1cccc(CCBr)c1; -92.7; -92.3; >99
- O=C1C=CCC(CCBr)=C1: Oc1cccc(CCBr)c1; -69.3; -67.9; >99
- O=C1C=CCC(=CCC(F)(F)F)C1: Oc1cccc(CCC(F)(F)F)c1; -93.5; -92.2; >99
- OC1=CC(=CCC(F)(F)F)C=CC1: Oc1cccc(CCC(F)(F)F)c1; -101.2; -100.8; >99
- O=C1C=CC=C(CCC(F)(F)F)C1: Oc1cccc(CCC(F)(F)F)c1; -74.0; -71.1; >99
- O=C1C=C(CCC(F)(F)F)C=CC1: Oc1cccc(CCC(F)(F)F)c1; -72.9; -69.9; >99
- O=C1C=CCC(=CCC2CC2)C1: Oc1cccc(CCC2CC2)c1; -91.2; -90.0; >99
- O=C1C=C(CCC2CC2)C=CC1: Oc1cccc(CCC2CC2)c1; -69.3; -65.9; >99
- O=C1C=CC=C(CCC2CC2)C1: Oc1cccc(CCC2CC2)c1; -70.5; -67.5; >99
- OC1=CC(=CCC2CC2)C=CC1: Oc1cccc(CCC2CC2)c1; -102.0; -101.7; >99
- O=C1CC=CC(=CCCc2ccccc2)C1: Oc1cccc(CCCc2ccccc2)c1; -80.8; -78.9; >99
- O=C1C=CC=C(CCCc2ccccc2)C1: Oc1cccc(CCCc2ccccc2)c1; -70.6; -67.3; >99
- O=C1C=CCC(CCCc2ccccc2)=C1: Oc1cccc(CCCc2ccccc2)c1; -64.3; -62.8; >99
- O=C1C=CCC(=CCCc2ccccc2)C1: Oc1cccc(CCCc2ccccc2)c1; -85.0; -83.4; >99
- O=C1C=CC=C(CCF)C1: Oc1cccc(CCF)c1; -74.2; -72.3; >99
- O=C1C=CCC(CCF)=C1: Oc1cccc(CCF)c1; -65.6; -65.6; >99
- O=C1CC=CC(=CCF)C1: Oc1cccc(CCF)c1; -95.0; -92.8; >99
- OC1=CC=CC(=CCF)C1: Oc1cccc(CCF)c1; -120.3; -118.2; >99
- O=C1C=CC=C(CCS)C1: Oc1cccc(CCS)c1; -73.1; -69.7; >99
- OC1=CC(=CCS)C=CC1: Oc1cccc(CCS)c1; -101.3; -99.5; >99
- O=C1C=C(CCS)C=CC1: Oc1cccc(CCS)c1; -72.9; -68.9; >99
- O=C1C=CCC(CCS)=C1: Oc1cccc(CCS)c1; -68.1; -66.2; >99
- S=C1C=CCC(CCBr)=C1: Sc1cccc(CCBr)c1; -88.5; -93.1; >99
- S=C1C=CC=C(CCBr)C1: Sc1cccc(CCBr)c1; -100.2; -104.0; >99
- S=C1C=CCC(=CCBr)C1: Sc1cccc(CCBr)c1; -122.2; -125.2; >99
- SC1=CC(=CCBr)C=CC1: Sc1cccc(CCBr)c1; -102.1; -102.7; >99